Computed enthalpies of isomers of C14H26N2OS (isolated molecules, 298.15 K, machine-learned potential, ±1.2 kJ/mol)

isomer: relative enthalpy (kJ/mol)
CN[C@@H]1NCCCC[C@@H]2SCC[C@@H]3[C@H](C)CO[C@@]123: 26.0
CN[C@@H]1NCCCC[C@@H]2SCC[C@@H]3[C@@H](C)CO[C@@]123: 3.7
CN[C@@H]1NCCCC[C@@H]2SCC[C@H]3[C@@H](C)CO[C@@]123: 1.5
CN[C@@H]1NCCCC[C@@H]2SCC[C@@H]3[C@H](C)CO[C@]123: 0.0